Calculated bond dissociation enthalpy by substituent (gas phase, 298.15 K, ±2 kJ/mol):

substituent: molecule | product | bond dissociation enthalpy (kJ/mol)
tert-butyl: COC(=O)c1ccnc(C(C)(C)C)c1 | COC(=O)c1c[c]nc(C(C)(C)C)c1 + [H] | 447
vinyl: C=Cc1cc(C(=O)OC)ccn1 | C=Cc1cc(C(=O)OC)c[c]n1 + [H] | 448
phenyl: COC(=O)c1ccnc(-c2ccccc2)c1 | COC(=O)c1c[c]nc(-c2ccccc2)c1 + [H] | 449
ethyl: CCc1cc(C(=O)OC)ccn1 | CCc1cc(C(=O)OC)c[c]n1 + [H] | 449
benzyl: COC(=O)c1ccnc(Cc2ccccc2)c1 | COC(=O)c1c[c]nc(Cc2ccccc2)c1 + [H] | 451
amino: COC(=O)c1ccnc(N)c1 | COC(=O)c1c[c]nc(N)c1 + [H] | 451
acetyl: COC(=O)c1ccnc(C(C)=O)c1 | COC(=O)c1c[c]nc(C(C)=O)c1 + [H] | 453
acetamido: COC(=O)c1ccnc(NC(C)=O)c1 | COC(=O)c1c[c]nc(NC(C)=O)c1 + [H] | 454
formyl: COC(=O)c1ccnc(C=O)c1 | COC(=O)c1c[c]nc(C=O)c1 + [H] | 455
hydroxymethyl: COC(=O)c1ccnc(CO)c1 | COC(=O)c1c[c]nc(CO)c1 + [H] | 455
bromo: COC(=O)c1ccnc(Br)c1 | COC(=O)c1c[c]nc(Br)c1 + [H] | 456
hydroxy: COC(=O)c1ccnc(O)c1 | COC(=O)c1c[c]nc(O)c1 + [H] | 456

benzyl: CC(=O)Nc1cccc(Cc2ccccc2)c1 | C[C]=O + [NH]c1cccc(Cc2ccccc2)c1 | 346
tert-butyl: CC(=O)Nc1cccc(C(C)(C)C)c1 | C[C]=O + CC(C)(C)c1cccc([NH])c1 | 347
methoxy: COc1cccc(NC(C)=O)c1 | COc1cccc([NH])c1 + C[C]=O | 347
hydroxymethyl: CC(=O)Nc1cccc(CO)c1 | C[C]=O + [NH]c1cccc(CO)c1 | 347
vinyl: C=Cc1cccc(NC(C)=O)c1 | C=Cc1cccc([NH])c1 + C[C]=O | 348
methylthio: CSc1cccc(NC(C)=O)c1 | CSc1cccc([NH])c1 + C[C]=O | 348
cyclopropyl: CC(=O)Nc1cccc(C2CC2)c1 | C[C]=O + [NH]c1cccc(C2CC2)c1 | 348
methoxycarbonyl: COC(=O)c1cccc(NC(C)=O)c1 | COC(=O)c1cccc([NH])c1 + C[C]=O | 351
trifluoromethyl: CC(=O)Nc1cccc(C(F)(F)F)c1 | C[C]=O + [NH]c1cccc(C(F)(F)F)c1 | 351
formyl: CC(=O)Nc1cccc(C=O)c1 | C[C]=O + [NH]c1cccc(C=O)c1 | 352
cyano: CC(=O)Nc1cccc(C#N)c1 | C[C]=O + N#Cc1cccc([NH])c1 | 353
methylsulfonyl: CC(=O)Nc1cccc(S(C)(=O)=O)c1 | C[C]=O + CS(=O)(=O)c1cccc([NH])c1 | 353

phosphono: COCC(O)CP(=O)(O)O | COC[CH]CP(=O)(O)O + [OH] | 399
methylperoxy: COCC(O)COOC | COC[CH]COOC + [OH] | 408
carbamoyl: COCC(O)CC(N)=O | COC[CH]CC(N)=O + [OH] | 408
dimethylamino: COCC(O)CN(C)C | COC[CH]CN(C)C + [OH] | 409
ethyl: CCCC(O)COC | CCC[CH]COC + [OH] | 410
vinyl: C=CCC(O)COC | C=CC[CH]COC + [OH] | 410
methoxy: COCC(O)COC | COC[CH]COC + [OH] | 411
methyl: CCC(O)COC | CC[CH]COC + [OH] | 411
cyano: COCC(O)CC#N | COC[CH]CC#N + [OH] | 412
dimethylphosphoryl: COCC(O)CP(C)(C)=O | COC[CH]CP(C)(C)=O + [OH] | 414
benzyl: COCC(O)CCc1ccccc1 | COC[CH]CCc1ccccc1 + [OH] | 414
acetamido: COCC(O)CNC(C)=O | COC[CH]CNC(C)=O + [OH] | 416